Reaction thermochemistry, calculated (gas phase, 298.15 K, ±0.03 eV)

reaction: heat of reaction (eV)
- CC(C)c1ccccc1N + O[N+](=O)[O-] → CC(C)c1c(N)cccc1[N+](=O)[O-] + O: -1.126
- CC(C)c1ccccc1N + O[N+](=O)[O-] → CC(C)c1cccc([N+](=O)[O-])c1N + O: -1.399
- CC(C)c1ccccc1N + ClCl → CC(C)c1cccc(Cl)c1N + Cl: -1.334
- CC(C)c1ccccc1N + ClCl → CC(C)c1cc(Cl)ccc1N + Cl: -1.279
- CC(C)c1ccccc1N + ClCl → CC(C)(Cl)c1ccccc1N + Cl: -1.385
- CC(C)c1ccccc1N + ClCl → CC(CCl)c1ccccc1N + Cl: -1.285
- CC(C)c1ccccc1N + C → CC + CCc1ccccc1N: 0.133